Bond strengths (computed, isolated molecules, 298.15 K, machine-learned potential, ±0.5 kcal/mol)

**C#CCNS(C)(=O)=O**

bond: radicals formed; bond dissociation enthalpy (kcal/mol)
C-S: C#CCN[S](=O)=O + methyl radical ([CH3]); 74.8
C-N: C#C[CH2] + CS([NH])(=O)=O; 74.9
N-S: C#CC[NH] + C[S](=O)=O; 74.9
C-H: C#C[CH]NS(C)(=O)=O + hydrogen atom ([H]); 84.3
N-H: C#CC[N]S(C)(=O)=O + hydrogen atom ([H]); 101.3
C-H: C#CCNS([CH2])(=O)=O + hydrogen atom ([H]); 103.8
C-C: [C]#C + [CH2]NS(C)(=O)=O; 118.2
C-H: [C]#CCNS(C)(=O)=O + hydrogen atom ([H]); 133.6

**C#CCS(=O)(=O)NC**

C-S: C#C[CH2] + CN[S](=O)=O; 60.9
N-S: C#CC[S](=O)=O + C[NH]; 75.9
C-N: C#CCS([NH])(=O)=O + methyl radical ([CH3]); 89.3
C-H: C#C[CH]S(=O)(=O)NC + hydrogen atom ([H]); 91.1
C-H: C#CCS(=O)(=O)N[CH2] + hydrogen atom ([H]); 97.4
N-H: C#CCS(=O)(=O)[N]C + hydrogen atom ([H]); 101.3
C-C: [C]#C + [CH2]S(=O)(=O)NC; 125.5
C-H: [C]#CCS(=O)(=O)NC + hydrogen atom ([H]); 133.9

**C#CCS(=O)(=O)NCC**

C-S: C#C[CH2] + CCN[S](=O)=O; 60.7
N-S: C#CC[S](=O)=O + CC[NH]; 76.1
C-C: C#CCS(=O)(=O)N[CH2] + methyl radical ([CH3]); 87.3
C-N: C#CCS([NH])(=O)=O + ethyl radical ([CH2]C); 90.3
C-H: C#C[CH]S(=O)(=O)NCC + hydrogen atom ([H]); 91.1
C-H: C#CCS(=O)(=O)N[CH]C + hydrogen atom ([H]); 94.2
N-H: C#CCS(=O)(=O)[N]CC + hydrogen atom ([H]); 101.3
C-H: C#CCS(=O)(=O)NC[CH2] + hydrogen atom ([H]); 102.3
C-C: [C]#C + [CH2]S(=O)(=O)NCC; 125.2
C-H: [C]#CCS(=O)(=O)NCC + hydrogen atom ([H]); 133.9